Reaction enthalpies from bond strengths, computed (gas phase, 298.15 K, bond dissociation enthalpies in kJ/mol, machine-learned potential, ±1.9 kJ/mol)

[SiH3]C1C=CCC=C1 + N -> NC1C=CC([SiH3])C=C1 + [H][H]: ΔH 69 kJ/mol
  broken: C-H in [SiH3]C1C=CCC=C1 311, N-H in N 449
  formed: C-N in NC1C=CC([SiH3])C=C1 256, H-H in [H][H] 435